Torsional energies, computed (isolated molecules, the rest relaxed at each angle, atoms numbered as in the SMILES, hydrogens last, ±0.1 kcal/mol)

CC=C=Cc1ccc([N+](=O)[O-])cc1

{"c3_c4_c5_c6_angle_degrees": 0, "relative_energy_kcal_per_mol": 0.0}
{"c3_c4_c5_c6_angle_degrees": 30, "relative_energy_kcal_per_mol": 0.9}
{"c3_c4_c5_c6_angle_degrees": 60, "relative_energy_kcal_per_mol": 3.3}
{"c3_c4_c5_c6_angle_degrees": 90, "relative_energy_kcal_per_mol": 4.9}
{"c3_c4_c5_c6_angle_degrees": 120, "relative_energy_kcal_per_mol": 3.3}
{"c3_c4_c5_c6_angle_degrees": 150, "relative_energy_kcal_per_mol": 0.9}
{"c3_c4_c5_c6_angle_degrees": 180, "relative_energy_kcal_per_mol": 0.0}
{"c3_c4_c5_c6_angle_degrees": 210, "relative_energy_kcal_per_mol": 0.9}
{"c3_c4_c5_c6_angle_degrees": 240, "relative_energy_kcal_per_mol": 3.3}
{"c3_c4_c5_c6_angle_degrees": 270, "relative_energy_kcal_per_mol": 4.9}
{"c3_c4_c5_c6_angle_degrees": 300, "relative_energy_kcal_per_mol": 3.3}
{"c3_c4_c5_c6_angle_degrees": 330, "relative_energy_kcal_per_mol": 0.9}

C#CC[C@@H]1COC(=O)C1

{"c2_c3_c4_c5_angle_degrees": 0, "relative_energy_kcal_per_mol": 4.5}
{"c2_c3_c4_c5_angle_degrees": 30, "relative_energy_kcal_per_mol": 2.3}
{"c2_c3_c4_c5_angle_degrees": 60, "relative_energy_kcal_per_mol": 0.0}
{"c2_c3_c4_c5_angle_degrees": 90, "relative_energy_kcal_per_mol": 2.0}
{"c2_c3_c4_c5_angle_degrees": 120, "relative_energy_kcal_per_mol": 4.3}
{"c2_c3_c4_c5_angle_degrees": 150, "relative_energy_kcal_per_mol": 2.4}
{"c2_c3_c4_c5_angle_degrees": 180, "relative_energy_kcal_per_mol": 0.6}
{"c2_c3_c4_c5_angle_degrees": 210, "relative_energy_kcal_per_mol": 2.3}
{"c2_c3_c4_c5_angle_degrees": 240, "relative_energy_kcal_per_mol": 4.2}
{"c2_c3_c4_c5_angle_degrees": 270, "relative_energy_kcal_per_mol": 2.1}
{"c2_c3_c4_c5_angle_degrees": 300, "relative_energy_kcal_per_mol": 0.3}
{"c2_c3_c4_c5_angle_degrees": 330, "relative_energy_kcal_per_mol": 2.2}

CC(=O)[C@@H]1C=N1

{"c1_c2_c4_c5_angle_degrees": 0, "relative_energy_kcal_per_mol": 1.3}
{"c1_c2_c4_c5_angle_degrees": 30, "relative_energy_kcal_per_mol": 0.0}
{"c1_c2_c4_c5_angle_degrees": 60, "relative_energy_kcal_per_mol": 1.3}
{"c1_c2_c4_c5_angle_degrees": 90, "relative_energy_kcal_per_mol": 3.8}
{"c1_c2_c4_c5_angle_degrees": 120, "relative_energy_kcal_per_mol": 4.8}
{"c1_c2_c4_c5_angle_degrees": 150, "relative_energy_kcal_per_mol": 2.7}
{"c1_c2_c4_c5_angle_degrees": 180, "relative_energy_kcal_per_mol": 0.8}
{"c1_c2_c4_c5_angle_degrees": 210, "relative_energy_kcal_per_mol": 0.8}
{"c1_c2_c4_c5_angle_degrees": 240, "relative_energy_kcal_per_mol": 2.6}
{"c1_c2_c4_c5_angle_degrees": 270, "relative_energy_kcal_per_mol": 5.8}
{"c1_c2_c4_c5_angle_degrees": 300, "relative_energy_kcal_per_mol": 7.4}
{"c1_c2_c4_c5_angle_degrees": 330, "relative_energy_kcal_per_mol": 4.6}

CSc1cc(=O)cco1

{"c1_s2_c3_c4_angle_degrees": 0, "relative_energy_kcal_per_mol": 0.0}
{"c1_s2_c3_c4_angle_degrees": 30, "relative_energy_kcal_per_mol": 1.3}
{"c1_s2_c3_c4_angle_degrees": 60, "relative_energy_kcal_per_mol": 3.1}
{"c1_s2_c3_c4_angle_degrees": 90, "relative_energy_kcal_per_mol": 2.8}
{"c1_s2_c3_c4_angle_degrees": 120, "relative_energy_kcal_per_mol": 1.6}
{"c1_s2_c3_c4_angle_degrees": 150, "relative_energy_kcal_per_mol": 1.1}
{"c1_s2_c3_c4_angle_degrees": 180, "relative_energy_kcal_per_mol": 1.4}
{"c1_s2_c3_c4_angle_degrees": 210, "relative_energy_kcal_per_mol": 1.1}
{"c1_s2_c3_c4_angle_degrees": 240, "relative_energy_kcal_per_mol": 1.6}
{"c1_s2_c3_c4_angle_degrees": 270, "relative_energy_kcal_per_mol": 2.8}
{"c1_s2_c3_c4_angle_degrees": 300, "relative_energy_kcal_per_mol": 3.1}
{"c1_s2_c3_c4_angle_degrees": 330, "relative_energy_kcal_per_mol": 1.3}